Deprotonation enthalpies (computed, gas phase, 298.15 K, from a machine-learned potential, ±2 kJ/mol)

C=CC1CCN(C(C)=O)C(=O)C1

ion formed: atom | deprotonation enthalpy (kJ/mol)
C=CC1[CH-]C(=O)N(C(C)=O)CC1: C | 1489
C=CC1CCN(C([CH2-])=O)C(=O)C1: C | 1533

C#Cc1cscc1[N+](=O)[O-]

[C-]#Cc1cscc1[N+](=O)[O-]: C | 1525

NC1NC(=O)C1C1CCC1

NC1[N-]C(=O)C1C1CCC1: N | 1483
NC1NC(=O)[C-]1C1CCC1: C | 1545

C#CC1CCCCC1CC

[C-]#CC1CCCCC1CC: C | 1579

CNC(=O)NC[N+](=O)[O-]

CNC(=O)N[CH-][N+](=O)[O-]: C | 1437
CNC(=O)[N-]C[N+](=O)[O-]: N | 1443
C[N-]C(=O)NC[N+](=O)[O-]: N | 1461

COC(=O)CCCCCN(C)C

COC(=O)[CH-]CCCCN(C)C: C | 1544

CCC1SC1NC(C)=O

[CH2-]C(=O)NC1SC1CC: C | 1543

O=C(O)CC(=O)CCO

O=C(O)[CH-]C(=O)CCO: C | 1351
O=C([O-])CC(=O)CCO: O | 1368
O=C(O)CC(=O)[CH-]CO: C | 1395

CSC(CN)CS

CSC(CN)C[S-]: S | 1445

CC(C)(C)C1CCC1=O

CC(C)(C)C1C[CH-]C1=O: C | 1519
CC(C)(C)[C-]1CCC1=O: C | 1523

CS(=O)(=O)c1cccc(C(F)(F)F)n1

[CH2-]S(=O)(=O)c1cccc(C(F)(F)F)n1: C | 1494